Conformers, computed (isolated molecules, atoms numbered as in the SMILES, hydrogens last, ±0.004 eV)

**C=C[C@H](O)S/C=C/C=O**

{"conformer": "1", "shape": "C1-C2-C3-O4 4°; C2-C3-O4-H14 -176°; C2-C3-S5-C6 61°; C3-S5-C6-C7 -179°; C6-C7-C8-O9 -180°", "delta_e_ev": 0.000}
{"conformer": "2", "shape": "C1-C2-C3-O4 -3°; C2-C3-O4-H14 -64°; C2-C3-S5-C6 -173°; C3-S5-C6-C7 178°; C6-C7-C8-O9 180°", "delta_e_ev": 0.022}
{"conformer": "3", "shape": "C1-C2-C3-O4 -121°; C2-C3-O4-H14 -61°; C2-C3-S5-C6 179°; C3-S5-C6-C7 175°; C6-C7-C8-O9 -180°", "delta_e_ev": 0.063}
{"conformer": "4", "shape": "C1-C2-C3-O4 -126°; C2-C3-O4-H14 -177°; C2-C3-S5-C6 66°; C3-S5-C6-C7 -171°; C6-C7-C8-O9 180°", "delta_e_ev": 0.074}
{"conformer": "5", "shape": "C1-C2-C3-O4 5°; C2-C3-O4-H14 -174°; C2-C3-S5-C6 61°; C3-S5-C6-C7 -178°; C6-C7-C8-O9 1°", "delta_e_ev": 0.079}

**C=C[C@H](O)S/C=C\C=O**

{"conformer": "1", "shape": "C1-C2-C3-O4 3°; C2-C3-O4-H14 -176°; C2-C3-S5-C6 61°; C3-S5-C6-C7 179°; C6-C7-C8-O9 -180°", "delta_e_ev": 0.000}
{"conformer": "2", "shape": "C1-C2-C3-O4 -3°; C2-C3-O4-H14 -64°; C2-C3-S5-C6 -173°; C3-S5-C6-C7 178°; C6-C7-C8-O9 179°", "delta_e_ev": 0.020}
{"conformer": "3", "shape": "C1-C2-C3-O4 -121°; C2-C3-O4-H14 -61°; C2-C3-S5-C6 179°; C3-S5-C6-C7 172°; C6-C7-C8-O9 179°", "delta_e_ev": 0.062}
{"conformer": "4", "shape": "C1-C2-C3-O4 142°; C2-C3-O4-H14 177°; C2-C3-S5-C6 64°; C3-S5-C6-C7 -176°; C6-C7-C8-O9 -179°", "delta_e_ev": 0.063}

**C=C[C@H](O)S/C=C/CC(C)=O**

{"conformer": "1", "shape": "C1-C2-C3-O4 5°; C2-C3-O4-H16 -174°; C2-C3-S5-C6 58°; C3-S5-C6-C7 -147°; C6-C7-C8-C9 -111°", "delta_e_ev": 0.000}
{"conformer": "2", "shape": "C1-C2-C3-O4 -2°; C2-C3-O4-H16 -65°; C2-C3-S5-C6 -170°; C3-S5-C6-C7 152°; C6-C7-C8-C9 119°", "delta_e_ev": 0.033}
{"conformer": "3", "shape": "C1-C2-C3-O4 -2°; C2-C3-O4-H16 -71°; C2-C3-S5-C6 -173°; C3-S5-C6-C7 -150°; C6-C7-C8-C9 -133°", "delta_e_ev": 0.044}
{"conformer": "4", "shape": "C1-C2-C3-O4 -3°; C2-C3-O4-H16 -65°; C2-C3-S5-C6 -172°; C3-S5-C6-C7 148°; C6-C7-C8-C9 -107°", "delta_e_ev": 0.053}